Bond dissociation enthalpies (computed, isolated molecules, 298.15 K, from a machine-learned potential, ±0.02 eV)

**COC(=O)c1ccc(N(N)C=NO)nc1**

bond	radicals formed	bond dissociation enthalpy (eV)
N-N	COC(=O)c1ccc([N]C=NO)nc1 + amino radical ([NH2])	2.381
N-O	COC(=O)c1ccc(N(N)C=[N])nc1 + hydroxyl radical ([OH])	2.722
C-N	COC(=O)c1ccc([N]N)nc1 + [CH]=NO	3.104
C-N	COC(=O)c1cc[c]nc1 + N[N]C=NO	3.494
N-H	COC(=O)c1ccc(N([NH])C=NO)nc1 + hydrogen atom ([H])	3.600
O-H	COC(=O)c1ccc(N(N)C=N[O])nc1 + hydrogen atom ([H])	3.816
C-O	methyl radical ([CH3]) + NN(C=NO)c1ccc(C([O])=O)cn1	3.822
C-H	[CH2]OC(=O)c1ccc(N(N)C=NO)nc1 + hydrogen atom ([H])	4.303
C-O	methoxy radical (C[O]) + NN(C=NO)c1ccc([C]=O)cn1	4.356
C-H	COC(=O)c1[c]nc(N(N)C=NO)cc1 + hydrogen atom ([H])	4.711
C-H	COC(=O)c1ccc(N(N)[C]=NO)nc1 + hydrogen atom ([H])	4.724
C-C	CO[C]=O + NN(C=NO)c1cc[c]cn1	4.787
C-H	COC(=O)c1[c]cc(N(N)C=NO)nc1 + hydrogen atom ([H])	4.923
C-H	COC(=O)c1c[c]c(N(N)C=NO)nc1 + hydrogen atom ([H])	4.963

**Cc1cccc(C(=O)CC=O)c1**

bond	radicals formed	bond dissociation enthalpy (eV)
C-C	Cc1cccc([C]=O)c1 + [CH2]C=O	3.280
C-C	[CH2]C(=O)c1cccc(C)c1 + formyl radical ([CH]=O)	3.329
C-H	Cc1cccc(C(=O)C[C]=O)c1 + hydrogen atom ([H])	3.892
C-H	Cc1cccc(C(=O)[CH]C=O)c1 + hydrogen atom ([H])	3.902
C-H	[CH2]c1cccc(C(=O)CC=O)c1 + hydrogen atom ([H])	3.948
C-C	Cc1c[c]ccc1 + O=[C]CC=O	4.289
C-C	methyl radical ([CH3]) + O=CCC(=O)c1c[c]ccc1	4.494
C-H	Cc1[c]c(C(=O)CC=O)ccc1 + hydrogen atom ([H])	4.857
C-H	Cc1cc[c]c(C(=O)CC=O)c1 + hydrogen atom ([H])	4.876
C-H	Cc1[c]ccc(C(=O)CC=O)c1 + hydrogen atom ([H])	4.885
C-H	Cc1c[c]cc(C(=O)CC=O)c1 + hydrogen atom ([H])	4.887

**CC(C)(C)c1c(N)cccc1CO**

bond	radicals formed	bond dissociation enthalpy (eV)
C-C	methyl radical ([CH3]) + C[C](C)c1c(N)cccc1CO	2.998
C-O	[CH2]c1cccc(N)c1C(C)(C)C + hydroxyl radical ([OH])	3.582
C-H	CC(C)(C)c1c(N)cccc1[CH]O + hydrogen atom ([H])	3.714
C-C	tert-butyl radical (C[C](C)C) + Nc1[c]c(CO)ccc1	3.717
C-C	CC(C)(C)c1[c]cccc1N + [CH2]O	3.775
N-H	CC(C)(C)c1c([NH])cccc1CO + hydrogen atom ([H])	3.830
C-N	CC(C)(C)c1[c]cccc1CO + amino radical ([NH2])	4.041
C-H	[CH2]C(C)(C)c1c(N)cccc1CO + hydrogen atom ([H])	4.252
O-H	CC(C)(C)c1c(N)cccc1C[O] + hydrogen atom ([H])	4.556
C-H	CC(C)(C)c1c(CO)[c]ccc1N + hydrogen atom ([H])	4.872
C-H	CC(C)(C)c1c(N)[c]ccc1CO + hydrogen atom ([H])	4.878
C-H	CC(C)(C)c1c(N)c[c]cc1CO + hydrogen atom ([H])	4.899